## Conformers of O=Cc1cnnc([C@@H](CCCO/C=N\O)OB(O)c2nnsn2)n1 (calculated, gas phase, atoms numbered as in the SMILES, hydrogens last, from a machine-learned potential, ±0.4 kJ/mol)

conformer,shape,energy above the lowest (kJ/mol)
1,O1-C2-C3-C4 0°; N6-C7-C8-C9 -7°; C7-C8-C9-C10 -72°; C8-C9-C10-C11 -86°; C9-C10-C11-O12 57°; hydrogen bond O18-H···O15 1.94 Å,0.00
2,O1-C2-C3-C4 -10°; N6-C7-C8-C9 145°; C7-C8-C9-C10 -68°; C8-C9-C10-C11 71°; C9-C10-C11-O12 169°; hydrogen bond O18-H···N6 2.04 Å,12.69